# Effects of one substituent (calculated, isolated molecules, 298.15 K, ±0.02 eV)

## Bond dissociation enthalpy

substituent: molecule | product | bond dissociation enthalpy (eV)
dihydroxyboryl: OB(O)C(F)CC1CC1 | OB(O)[CH]F + [CH2]C1CC1 | 3.545
silyl: FC([SiH3])CC1CC1 | F[CH][SiH3] + [CH2]C1CC1 | 3.595
trimethylsilyl: C[Si](C)(C)C(F)CC1CC1 | C[Si](C)(C)[CH]F + [CH2]C1CC1 | 3.602
methyl: CC(F)CC1CC1 | C[CH]F + [CH2]C1CC1 | 3.841
H: FCCC1CC1 | [CH2]F + [CH2]C1CC1 | 3.870
trifluoromethoxy: FC(CC1CC1)OC(F)(F)F | F[CH]OC(F)(F)F + [CH2]C1CC1 | 4.093

substituent: molecule | product | bond dissociation enthalpy (eV)
phenyl: C=CN1CCN(c2ccccc2)CC1 | C=CN1[CH]CN(c2ccccc2)CC1 + [H] | 3.826
amino: C=CN1CCN(N)CC1 | C=CN1[CH]CN(N)CC1 + [H] | 3.987
methoxy: C=CN1CCN(OC)CC1 | C=CN1[CH]CN(OC)CC1 + [H] | 3.996
benzyl: C=CN1CCN(Cc2ccccc2)CC1 | C=CN1[CH]CN(Cc2ccccc2)CC1 + [H] | 4.003
isopropyl: C=CN1CCN(C(C)C)CC1 | C=CN1[CH]CN(C(C)C)CC1 + [H] | 4.005
vinyl: C=CN1CCN(C=C)CC1 | C=CN1[CH]CN(C=C)CC1 + [H] | 4.013
aminomethyl: C=CN1CCN(CN)CC1 | C=CN1[CH]CN(CN)CC1 + [H] | 4.025
formyl: C=CN1CCN(C=O)CC1 | C=CN1[CH]CN(C=O)CC1 + [H] | 4.026
nitro: C=CN1CCN([N+](=O)[O-])CC1 | C=CN1[CH]CN([N+](=O)[O-])CC1 + [H] | 4.036
ethynyl: C#CN1CCN(C=C)CC1 | C#CN1C[CH]N(C=C)CC1 + [H] | 4.036
methylsulfonyl: C=CN1CCN(S(C)(=O)=O)CC1 | C=CN1[CH]CN(S(C)(=O)=O)CC1 + [H] | 4.037
methylthio: C=CN1CCN(SC)CC1 | C=CN1[CH]CN(SC)CC1 + [H] | 4.039

## Deprotonation enthalpy

substituent: molecule | product | deprotonation enthalpy (eV)
cyano: CC(C)(C)CNCC#N | CC(C)(C)C[N-]CC#N | 16.113
trifluoromethyl: CC(C)(C)CNCC(F)(F)F | CC(C)(C)C[N-]CC(F)(F)F | 16.248
hydroxymethyl: CC(C)(C)CNCCO | CC(C)(C)C[N-]CCO | 16.313
methoxycarbonyl: COC(=O)CNCC(C)(C)C | COC(=O)C[N-]CC(C)(C)C | 16.516
amino: CC(C)(C)CNCN | CC(C)(C)C[N-]CN | 16.591
tert-butyl: CC(C)(C)CNCC(C)(C)C | CC(C)(C)C[N-]CC(C)(C)C | 16.595
vinyl: C=CCNCC(C)(C)C | C=CC[N-]CC(C)(C)C | 16.621
isopropyl: CC(C)CNCC(C)(C)C | CC(C)C[N-]CC(C)(C)C | 16.655
ethyl: CCCNCC(C)(C)C | CCC[N-]CC(C)(C)C | 16.700
cyclopropyl: CC(C)(C)CNCC1CC1 | CC(C)(C)C[N-]CC1CC1 | 16.724
methyl: CCNCC(C)(C)C | CC[N-]CC(C)(C)C | 16.753
H: CNCC(C)(C)C | C[N-]CC(C)(C)C | 16.845